Relaxed molecules: calculated positions (Å); atoms in the order of the SMILES, hydrogens last

# O=C[C@@H]([SiH3])/C=C/CF

Angles: O1–C2–C3 125°, C2–C3–Si4 108°, C2–C3–C5 114°, Si4–C3–C5 108°, C3–C5–C6 125°, C5–C6–C7 122°, C6–C7–F8 110°

{"atoms": ["O", "C", "C", "Si", "C", "C", "C", "F", "H", "H", "H", "H", "H", "H", "H", "H", "H"],
 "positions": [[-1.346, -2.266, 1.228], [-0.267, -1.816, 1.527], [0.4, -0.672, 0.825], [1.709, -1.386, -0.358], [-0.536, 0.17, 0.022], [-0.397, 1.482, -0.174], [-1.36, 2.274, -0.986], [-0.702, 2.853, -2.069], [0.323, -2.267, 2.346], [0.959, -0.086, 1.56], [1.013, -2.02, -1.491], [2.532, -2.386, 0.35], [2.555, -0.274, -0.821], [-1.365, -0.36, -0.434], [0.432, 2.025, 0.268], [-1.797, 3.09, -0.413], [-2.154, 1.64, -1.378]]}

# C=C[C@@H](S/C=C/C(=O)OC)c1ccc(OC)cc1

Angles: C1–C2–C3 123°, C2–C3–S4 111°, C2–C3–C11 113°, S4–C3–C11 107°, C3–S4–C5 101°, S4–C5–C6 124°, C5–C6–C7 119°, C6–C7–O8 126°, C6–C7–O9 111°, O8–C7–O9 123°, C7–O9–C10 114°, C3–C11–C12 120°, C3–C11–C18 121°, C12–C11–C18 118°, C11–C12–C13 121°, C12–C13–C14 119°, C13–C14–O15 125°, C13–C14–C17 120°, O15–C14–C17 116°, C14–O15–C16 117°, C14–C17–C18 120°, C11–C18–C17 121°

{"atoms": ["C", "C", "C", "S", "C", "C", "C", "O", "O", "C", "C", "C", "C", "C", "O", "C", "C", "C", "H", "H", "H", "H", "H", "H", "H", "H", "H", "H", "H", "H", "H", "H", "H", "H"],
 "positions": [[2.858, 0.078, 0.79], [1.854, -0.474, 0.109], [0.416, -0.178, 0.388], [-0.355, 0.724, -1.015], [0.641, 2.138, -1.085], [0.385, 3.196, -1.865], [1.32, 4.33, -1.858], [2.318, 4.425, -1.182], [0.923, 5.282, -2.724], [1.78, 6.425, -2.777], [-0.412, -1.419, 0.606], [-1.063, -1.626, 1.813], [-1.82, -2.775, 2.044], [-1.93, -3.733, 1.043], [-2.637, -4.886, 1.155], [-3.291, -5.118, 2.388], [-1.283, -3.535, -0.181], [-0.535, -2.392, -0.392], [3.888, -0.157, 0.562], [2.673, 0.775, 1.596], [2.054, -1.165, -0.701], [0.337, 0.463, 1.266], [1.537, 2.141, -0.473], [-0.483, 3.259, -2.506], [2.791, 6.128, -3.042], [1.799, 6.927, -1.813], [1.357, 7.071, -3.537], [-0.983, -0.884, 2.596], [-2.309, -2.902, 2.997], [-3.79, -6.076, 2.286], [-2.574, -5.166, 3.21], [-4.03, -4.342, 2.596], [-1.385, -4.289, -0.947], [-0.048, -2.249, -1.348]]}